## Bond lengths and angles, calculated (isolated molecules, atoms numbered as in the SMILES, hydrogens last)

### NC(=O)c1ncccc1S

bond: length (Å)
- N1-C2: 1.344
- C2=O3: 1.227
- C2-C4: 1.506
- C4:N5: 1.344
- N5:C6: 1.324
- C6:C7: 1.393
- C7:C8: 1.378
- C8:C9: 1.402
- C9-S10: 1.751
- C9:C4: 1.404
- N1-H11: 1.004
- N1-H12: 1.002
- C6-H13: 1.082
- C7-H14: 1.080
- C8-H15: 1.082
- S10-H16: 1.347

angle: value (degrees)
- N1-C2-O3: 122.4
- N1-C2-C4: 113.9
- O3-C2-C4: 123.7
- C2-C4-N5: 113.9
- C2-C4-C9: 123.8
- N5-C4-C9: 122.3
- C4-N5-C6: 119.6
- N5-C6-C7: 122.4
- C6-C7-C8: 118.5
- C7-C8-C9: 120.3
- C8-C9-S10: 116.0
- C8-C9-C4: 117.0
- S10-C9-C4: 127.0

### COC/C=C/OCC(C)=O

bond: length (Å)
- C1-O2: 1.409
- O2-C3: 1.416
- C3-C4: 1.488
- C4=C5: 1.335
- C5-O6: 1.356
- O6-C7: 1.413
- C7-C8: 1.524
- C8-C9: 1.501
- C8=O10: 1.210
- C1-H11: 1.095
- C1-H12: 1.086
- C1-H13: 1.094
- C3-H14: 1.097
- C3-H15: 1.097
- C4-H16: 1.081
- C5-H17: 1.082
- C7-H18: 1.091
- C7-H19: 1.090
- C9-H20: 1.090
- C9-H21: 1.085
- C9-H22: 1.090

angle: value (degrees)
- C1-O2-C3: 111.2
- O2-C3-C4: 108.9
- C3-C4-C5: 120.4
- C4-C5-O6: 127.9
- C5-O6-C7: 115.9
- O6-C7-C8: 114.5
- C7-C8-C9: 117.9
- C7-C8-O10: 118.7
- C9-C8-O10: 123.3